Computed weakest bonds (isolated molecules, 298.15 K, from a machine-learned potential, ±2 kJ/mol)

molecule: weakest bond, bond dissociation enthalpy (kJ/mol)
O=[N+]([O-])NC(=S)NC1CO1: N-N, 157.0